Calculated enthalpies of isomers (gas phase, 298.15 K, machine-learned potential, ±0.012 eV):

**C10H16F4N2O2**

{"isomer": "O=C(O)N1CC[C@H](CNC(F)(F)F)CCC[C@@H]1F", "delta_h_relative_to_the_lowest_isomer_listed_ev": 0.195}
{"isomer": "O=C(O)N1CC[C@H](CNC(F)(F)F)CCC[C@H]1F", "delta_h_relative_to_the_lowest_isomer_listed_ev": 0.000}

**C13H25N3OS2**

{"isomer": "SC1(S)N[C@H]1NCCO[C@H]1CC[C@H]2CCCC[C@H]2N1", "delta_h_relative_to_the_lowest_isomer_listed_ev": 0.237}
{"isomer": "SC1(S)N[C@H]1NCCO[C@H]1CC[C@@H]2CCCC[C@@H]2N1", "delta_h_relative_to_the_lowest_isomer_listed_ev": 0.146}
{"isomer": "SC1(S)N[C@H]1NCCO[C@H]1CC[C@@H]2CCCC[C@H]2N1", "delta_h_relative_to_the_lowest_isomer_listed_ev": 0.041}
{"isomer": "SC1(S)N[C@H]1NCCO[C@H]1CC[C@H]2CCCC[C@@H]2N1", "delta_h_relative_to_the_lowest_isomer_listed_ev": 0.000}